Bond lengths and angles, calculated (isolated molecules, atoms numbered as in the SMILES, hydrogens last)

CN(C)[C@@H](CS)CCS(C)(=O)=O:

bond: length (Å)
- C1-N2: 1.458
- N2-C3: 1.457
- N2-C4: 1.465
- C4-C5: 1.529
- C5-S6: 1.814
- C4-C7: 1.531
- C7-C8: 1.519
- C8-S9: 1.776
- S9-C10: 1.767
- S9=O11: 1.435
- S9=O12: 1.434

angle: value (degrees)
- C1-N2-C3: 108.9
- C1-N2-C4: 112.2
- C3-N2-C4: 111.6
- N2-C4-C5: 110.4
- N2-C4-C7: 110.3
- C5-C4-C7: 112.0
- C4-C5-S6: 113.5
- C4-C7-C8: 112.8
- C7-C8-S9: 113.1
- C8-S9-C10: 104.0
- C8-S9-O11: 108.5
- C8-S9-O12: 107.3
- C10-S9-O11: 107.9
- C10-S9-O12: 108.0

CN(C)C[C@@H](CCS(C)(=O)=O)N(C)C:

bond: length (Å)
- C1-N2: 1.453
- N2-C3: 1.453
- N2-C4: 1.456
- C4-C5: 1.534
- C5-C6: 1.529
- C6-C7: 1.521
- C7-S8: 1.769
- S8-C9: 1.767
- S8=O10: 1.434
- S8=O11: 1.437
- C5-N12: 1.466
- N12-C13: 1.456
- N12-C14: 1.457

angle: value (degrees)
- C1-N2-C3: 109.6
- C1-N2-C4: 109.6
- C3-N2-C4: 111.0
- N2-C4-C5: 113.6
- C4-C5-C6: 110.5
- C4-C5-N12: 109.6
- C6-C5-N12: 111.1
- C5-C6-C7: 111.7
- C6-C7-S8: 113.4
- C7-S8-C9: 104.3
- C7-S8-O10: 108.0
- C7-S8-O11: 108.2
- C9-S8-O10: 107.8
- C9-S8-O11: 107.7

COC(=O)[C@@H](CCC1CC1)CC(C)C:

bond: length (Å)
- C1-O2: 1.432
- O2-C3: 1.345
- C3=O4: 1.206
- C3-C5: 1.510
- C5-C6: 1.528
- C6-C7: 1.523
- C7-C8: 1.505
- C8-C9: 1.500
- C9-C10: 1.507
- C5-C11: 1.530
- C11-C12: 1.528
- C12-C13: 1.524
- C12-C14: 1.524
- C10-C8: 1.502

angle: value (degrees)
- C1-O2-C3: 114.4
- O2-C3-O4: 123.1
- O2-C3-C5: 112.3
- O4-C3-C5: 124.6
- C3-C5-C6: 109.3
- C3-C5-C11: 109.0
- C6-C5-C11: 111.0
- C5-C6-C7: 113.4
- C6-C7-C8: 112.4
- C7-C8-C9: 119.7
- C7-C8-C10: 118.9
- C9-C8-C10: 60.3
- C8-C9-C10: 59.9
- C9-C10-C8: 59.8

COC(=O)[C@@H](CCCN)CS(C)(=O)=O:

bond: length (Å)
- C1-O2: 1.433
- O2-C3: 1.335
- C3=O4: 1.206
- C3-C5: 1.513
- C5-C6: 1.531
- C6-C7: 1.526
- C7-C8: 1.523
- C8-N9: 1.464
- C5-C10: 1.527
- C10-S11: 1.781
- S11-C12: 1.766
- S11=O13: 1.436
- S11=O14: 1.433

angle: value (degrees)
- C1-O2-C3: 114.5
- O2-C3-O4: 124.3
- O2-C3-C5: 111.5
- O4-C3-C5: 124.2
- C3-C5-C6: 111.3
- C3-C5-C10: 112.0
- C6-C5-C10: 109.4
- C5-C6-C7: 113.4
- C6-C7-C8: 114.2
- C7-C8-N9: 110.6
- C5-C10-S11: 115.5
- C10-S11-C12: 104.5
- C10-S11-O13: 108.0
- C10-S11-O14: 107.4

COC(=O)[C@@H](CCN(C)C)COC(C)=O:

bond: length (Å)
- C1-O2: 1.429
- O2-C3: 1.338
- C3=O4: 1.207
- C3-C5: 1.516
- C5-C6: 1.533
- C6-C7: 1.522
- C7-N8: 1.456
- N8-C9: 1.454
- N8-C10: 1.452
- C5-C11: 1.520
- C11-O12: 1.436
- O12-C13: 1.344
- C13-C14: 1.499
- C13=O15: 1.206

angle: value (degrees)
- C1-O2-C3: 114.2
- O2-C3-O4: 123.3
- O2-C3-C5: 113.6
- O4-C3-C5: 123.1
- C3-C5-C6: 110.3
- C3-C5-C11: 114.5
- C6-C5-C11: 111.6
- C5-C6-C7: 113.4
- C6-C7-N8: 112.6
- C7-N8-C9: 111.3
- C7-N8-C10: 110.6
- C9-N8-C10: 109.8
- C5-C11-O12: 111.9
- C11-O12-C13: 115.2

COC(=O)[C@@H](CCS)CC(=O)O:

bond: length (Å)
- C1-O2: 1.432
- O2-C3: 1.337
- C3=O4: 1.206
- C3-C5: 1.511
- C5-C6: 1.535
- C6-C7: 1.523
- C7-S8: 1.820
- C5-C9: 1.517
- C9-C10: 1.503
- C10=O11: 1.203
- C10-O12: 1.347

angle: value (degrees)
- C1-O2-C3: 114.4
- O2-C3-O4: 123.8
- O2-C3-C5: 111.6
- O4-C3-C5: 124.5
- C3-C5-C6: 107.6
- C3-C5-C9: 109.8
- C6-C5-C9: 112.4
- C5-C6-C7: 114.6
- C6-C7-S8: 109.9
- C5-C9-C10: 111.7
- C9-C10-O11: 125.5
- C9-C10-O12: 111.6
- O11-C10-O12: 122.8